**Vibrations, calculated (gas phase, harmonic)**

**CSN(C(=O)O)c1ccc(N)cc1, C8H10N2O2S**

Vibrational wavenumbers, cm⁻¹: 33, 48, 68, 81, 100, 175, 189, 235, 264, 274, 347, 358, 392, 419, 452, 488, 534, 557, 574, 638, 652, 689, 723, 736, 781, 819, 832, 848, 945, 951, 964, 976, 982, 1034, 1078, 1097, 1144, 1185, 1199, 1289, 1312, 1324, 1344, 1352, 1433, 1464, 1472, 1488, 1557, 1638, 1657, 1675, 1787, 3039, 3136, 3141, 3176, 3176, 3201, 3205, 3566, 3668, 3803
Zero-point energy: 111.2 kcal/mol
Entropy at 298.15 K (vibrations below 60 cm^-1 counted as 60): 478.3 J/(mol K)
Rotational constants (GHz): 1.333, 0.435, 0.382

**NCCC(=O)NCCc1ccccc1, C11H16N2O**

Vibrational wavenumbers, cm⁻¹: 31, 38, 66, 83, 108, 118, 182, 213, 253, 275, 298, 350, 367, 413, 435, 483, 498, 562, 622, 628, 712, 722, 737, 758, 776, 834, 857, 864, 898, 914, 932, 973, 980, 990, 994, 1005, 1018, 1050, 1058, 1095, 1111, 1129, 1168, 1172, 1199, 1223, 1233, 1255, 1286, 1314, 1331, 1334, 1356, 1376, 1381, 1400, 1414, 1475, 1481, 1484, 1498, 1508, 1533, 1593, 1631, 1653, 1655, 1737, 3024, 3044, 3049, 3063, 3096, 3106, 3122, 3126, 3167, 3169, 3182, 3191, 3204, 3470, 3507, 3595
Zero-point energy: 163.3 kcal/mol
Entropy at 298.15 K (vibrations below 60 cm^-1 counted as 60): 485.6 J/(mol K)
Rotational constants (GHz): 1.005, 0.564, 0.444

**CC(C)(C)C[C@@H]([SiH3])N=O, C6H15NOSi**

Vibrational wavenumbers, cm⁻¹: 36, 83, 98, 123, 155, 215, 234, 266, 276, 290, 308, 322, 366, 395, 406, 462, 592, 594, 646, 732, 782, 844, 922, 935, 951, 955, 958, 961, 962, 980, 1036, 1066, 1082, 1145, 1218, 1246, 1280, 1293, 1353, 1383, 1403, 1407, 1432, 1471, 1487, 1492, 1494, 1514, 1516, 1525, 1562, 2260, 2271, 2278, 3012, 3023, 3026, 3031, 3047, 3062, 3099, 3102, 3104, 3104, 3108, 3112
Zero-point energy: 125.7 kcal/mol
Entropy at 298.15 K (vibrations below 60 cm^-1 counted as 60): 446.6 J/(mol K)
Rotational constants (GHz): 1.930, 0.851, 0.698

**C1CC(CSCC2CC2)C1, C9H16S**

Vibrational wavenumbers, cm⁻¹: 46, 47, 72, 120, 138, 166, 218, 267, 342, 360, 407, 413, 621, 716, 747, 776, 788, 790, 810, 837, 850, 879, 908, 938, 946, 962, 984, 1002, 1043, 1049, 1077, 1103, 1124, 1136, 1142, 1200, 1204, 1215, 1223, 1251, 1256, 1259, 1262, 1272, 1277, 1293, 1304, 1383, 1409, 1465, 1468, 1475, 1482, 1490, 1516, 1517, 3036, 3043, 3049, 3053, 3060, 3068, 3089, 3098, 3112, 3122, 3134, 3139, 3145, 3168, 3226, 3240
Zero-point energy: 145.6 kcal/mol
Entropy at 298.15 K (vibrations below 60 cm^-1 counted as 60): 438.7 J/(mol K)
Rotational constants (GHz): 1.867, 0.628, 0.531

**COc1ncc([C@@H](O)c2cccc3c2CCCS3)c(C)n1, C16H18N2O2S**

Vibrational wavenumbers, cm⁻¹: 23, 29, 43, 71, 97, 108, 111, 130, 151, 166, 187, 204, 230, 245, 261, 271, 295, 325, 339, 356, 368, 379, 419, 428, 456, 501, 509, 550, 577, 589, 604, 629, 649, 704, 717, 742, 772, 791, 802, 810, 832, 865, 892, 922, 932, 953, 964, 986, 991, 1010, 1044, 1052, 1060, 1073, 1106, 1122, 1153, 1161, 1178, 1187, 1187, 1207, 1209, 1220, 1244, 1249, 1266, 1297, 1300, 1315, 1330, 1354, 1366, 1385, 1391, 1401, 1418, 1427, 1461, 1475, 1480, 1485, 1486, 1491, 1492, 1496, 1500, 1509, 1512, 1600, 1616, 1633, 1649, 3005, 3038, 3042, 3051, 3057, 3062, 3088, 3093, 3100, 3114, 3135, 3160, 3170, 3176, 3186, 3195, 3204, 3823
Zero-point energy: 199.1 kcal/mol
Entropy at 298.15 K (vibrations below 60 cm^-1 counted as 60): 595.7 J/(mol K)
Rotational constants (GHz): 0.760, 0.135, 0.130

**N[C@@H](B(O)O)[C@@H]1CN[C@H]2CCN[C@@H]2C1, C8H18BN3O2**

Vibrational wavenumbers, cm⁻¹: 49, 62, 78, 101, 145, 166, 202, 235, 263, 292, 296, 343, 372, 389, 423, 479, 509, 530, 561, 588, 614, 680, 712, 765, 772, 799, 808, 825, 887, 906, 928, 939, 950, 988, 1009, 1024, 1037, 1050, 1068, 1083, 1095, 1100, 1123, 1154, 1174, 1180, 1204, 1212, 1232, 1252, 1271, 1279, 1299, 1305, 1310, 1319, 1347, 1353, 1366, 1379, 1390, 1409, 1418, 1429, 1460, 1468, 1478, 1498, 1502, 1507, 1522, 1655, 2892, 2924, 2987, 2995, 3005, 3031, 3054, 3064, 3084, 3095, 3098, 3118, 3487, 3501, 3523, 3571, 3725, 3850
Zero-point energy: 178.2 kcal/mol
Entropy at 298.15 K (vibrations below 60 cm^-1 counted as 60): 480.5 J/(mol K)
Rotational constants (GHz): 1.390, 0.380, 0.355